Computed electron affinities of radicals (gas phase, 298.15 K, ±0.02 eV)

radical	anion	electron affinity (eV)
CCCC(=O)O[CH]C#N	CCCC(=O)O[CH-]C#N	1.733
CC[CH]C(=O)OCC#N	CC[CH-]C(=O)OCC#N	2.132
C#CCNC(=O)[N]CC	C#CCNC(=O)[N-]CC	2.547
C#CC[N]C(=O)NCC	C#CC[N-]C(=O)NCC	2.614
N#C[CH]C=NCF	N#C[CH-]C=NCF	2.630
N#C[CH]C(=O)C=CCN	N#C[CH-]C(=O)C=CCN	3.006
[C]#CCNC(=O)NCC	[C-]#CCNC(=O)NCC	3.543